Deprotonation enthalpies (computed, gas phase, 298.15 K, ±2 kJ/mol):

**C=CC(F)NC=COC(F)(F)F**

ion formed: atom, deprotonation enthalpy (kJ/mol)
C=CC(F)[N-]C=COC(F)(F)F: N, 1472.2

**C=CC(N)NC=CC(=C)C**

C=CC(N)[N-]C=CC(=C)C: N, 1492.0
C=CC([NH-])NC=CC(=C)C: N, 1576.3